## Computed isomers of C10H9FO (gas phase, 298.15 K, ±2 kJ/mol)

isomer	relative enthalpy (kJ/mol)
C/C(C=O)=C\c1ccc(F)cc1	0.0
C=CCC(=O)c1ccc(F)cc1	11.2
C=C(O)/C=C/c1ccc(F)cc1	29.2
O=C=C(CCF)c1ccccc1	34.9
C=C(/C=C\O)c1ccc(F)cc1	45.1
Cc1ccc(CC(F)=C=O)cc1	89.0
C=C(/C=C/F)Oc1ccccc1	89.0
OC=C=CCc1ccc(F)cc1	129.6
COC=C=Cc1ccc(F)cc1	152.9
COCC#Cc1ccc(F)cc1	168.0
FCC=C=COc1ccccc1	176.9
FCCC#COc1ccccc1	198.0